# Calculated geometry (isolated molecules, Å, at the energy minimum)

31
C10H17ClO2S
H 0.935 -2.654 2.827
O -1.959 0.345 -0.191
S 0.540 -3.220 0.529
H -1.767 2.763 -1.163
H -0.897 -2.423 -1.605
H 2.872 -1.450 0.781
C 0.321 -0.457 0.250
H 0.607 -0.160 2.354
C -0.496 -1.744 0.403
H -0.716 1.307 1.019
H -3.038 -0.680 -1.553
C 2.240 -1.373 1.666
H -1.423 -0.214 -2.097
H 2.289 -3.493 2.075
C -1.439 -1.947 -0.785
H -2.239 -2.623 -0.486
C -0.697 2.844 -0.958
C 0.008 3.639 -2.028
C 1.553 -2.705 1.928
C 1.228 -0.261 1.461
H -1.089 -1.669 1.318
O -0.113 1.547 -0.923
C -1.997 -0.601 -1.253
H 0.937 -0.527 -0.650
Cl 2.117 1.299 1.346
H 2.877 -1.113 2.513
H -0.112 3.161 -2.998
H -0.405 4.645 -2.084
C -0.635 0.740 0.086
H 1.071 3.709 -1.807
H -0.573 3.314 0.024

Structure: CCO[C@H]1OCC[C@H]2SCC[C@@H](Cl)[C@H]12

44
C16H25NOS
H -2.062 1.245 -0.452
S -1.015 0.569 2.061
C 2.932 -0.144 -0.546
H -0.607 1.550 -1.421
H 0.902 3.533 -3.937
C 2.356 2.240 -1.159
H -2.758 -0.530 -2.069
H -2.294 -1.360 1.503
C 1.284 1.446 -3.588
H 3.805 -0.577 -1.041
H -0.032 -1.777 3.500
C 1.302 2.798 -3.253
O -0.675 -0.279 -0.479
H 1.610 -0.620 1.864
H -3.531 0.844 3.218
H -4.370 -0.407 2.623
H -1.302 -0.228 -3.027
C 0.304 -2.263 1.423
H 0.870 1.129 -4.535
H -1.075 -3.051 2.871
H 2.627 -2.130 0.191
C 1.034 -0.986 1.008
C 1.840 3.192 -2.035
C 0.052 0.127 0.648
H 1.860 4.239 -1.763
C 2.340 0.883 -1.480
H -3.015 -1.970 3.820
H -0.280 -2.623 0.572
H -2.098 -0.616 4.452
H 1.775 -0.547 -2.979
C -1.342 0.790 -1.138
C -2.030 0.226 -2.356
H 1.436 -1.644 -0.998
H 3.307 0.358 0.349
H 2.776 2.555 -0.212
H -2.547 1.021 -2.893
C 1.797 0.501 -2.708
C 2.004 -1.294 -0.135
C -0.614 -2.089 2.628
H 1.050 -3.029 1.644
C -2.663 -0.964 3.584
C -1.718 -1.073 2.388
N -3.825 -0.103 3.420
H 0.591 1.056 0.436

Structure: CCO[C@H]1S[C@H](CN)CC[C@H]1CCc1ccccc1

44
C16H25NOS
C -0.077 0.577 -0.826
H -1.263 -0.706 3.414
S 0.751 -1.678 2.568
H 1.367 2.130 -1.184
C -0.085 2.186 -2.748
H -1.399 1.011 1.522
C -0.318 1.161 1.619
H 1.803 1.524 -3.519
C 0.449 2.027 -5.105
C 1.107 -4.030 -1.199
C 0.292 1.983 -1.306
H 1.160 1.792 -5.885
H -0.340 0.115 5.588
H -0.949 -1.405 0.887
C 0.133 -1.205 0.905
H 2.170 -4.029 -0.963
H 0.477 -3.826 0.855
N -0.190 -1.952 5.619
C -1.357 2.643 -3.093
C 0.160 -0.673 5.021
C -0.822 2.485 -5.436
H -2.063 2.888 -2.308
H -0.128 2.203 1.363
C 0.386 0.264 0.599
C 0.089 0.930 3.069
H 0.256 -2.707 5.113
H -0.455 1.632 3.708
H 0.964 -3.524 -2.151
H -2.715 3.151 -4.673
H 1.156 1.133 3.196
C 0.811 1.878 -3.771
C -1.726 2.792 -4.425
H 1.234 -0.518 5.144
H -1.187 -2.109 5.545
H -1.104 2.605 -6.473
C -0.199 -0.483 3.547
H 0.366 -0.149 -1.507
H -1.163 0.449 -0.891
O 0.790 -1.991 -0.044
H 0.774 -5.062 -1.299
C 0.329 -3.334 -0.110
H 1.468 0.420 0.665
H -0.744 -3.335 -0.329
H -0.208 2.738 -0.699

Structure: CCO[C@H]1S[C@@H](CN)CC[C@@H]1CCc1ccccc1

25
C7H15NOS
H -2.375 -2.752 3.064
H 2.779 0.453 -3.801
H 0.199 2.722 1.137
C 2.560 0.628 -2.749
H 2.909 1.623 -2.482
H 0.279 -1.061 1.281
H -1.125 1.258 -1.445
H -1.730 1.178 0.867
H 1.298 1.352 1.263
H 3.107 -0.103 -2.156
N -1.612 -1.075 2.083
H -2.540 -0.732 1.870
C -1.645 -2.513 2.295
C -0.513 0.630 -0.794
C -0.713 0.811 0.716
O 0.834 0.749 -1.126
H 0.722 -0.504 -2.751
H 0.090 1.636 2.526
H 0.514 1.221 -3.103
C 0.281 1.683 1.455
S -1.118 -1.115 -0.735
C 1.078 0.500 -2.501
H -0.667 -2.846 2.639
H -1.897 -3.069 1.384
C -0.717 -0.677 1.063

Structure: CCO[C@H]1S[C@H](NC)[C@H]1C

25
C7H15NOS
H -3.025 -0.239 2.405
C 1.013 -2.518 -2.941
S -1.083 0.803 -0.647
H 1.325 -0.560 1.255
H 2.017 -2.827 -2.658
H -0.248 -0.770 -2.802
H 1.474 -0.409 -3.023
C 1.384 1.589 1.410
H 1.327 1.628 2.497
H -1.003 1.865 2.185
H 1.327 1.020 -1.166
H -3.103 1.365 3.133
N -1.290 0.896 2.210
H -3.230 1.183 1.371
C -2.740 0.803 2.276
C -0.741 0.191 1.115
H 0.876 2.462 1.000
C 0.695 0.294 -0.647
C 0.765 -1.087 -2.534
H 2.433 1.647 1.123
O 0.922 -0.993 -1.127
C 0.774 0.304 0.880
H 0.905 -2.626 -4.019
H 0.297 -3.177 -2.453
H -1.072 -0.845 1.157

Structure: CCO[C@H]1S[C@H](NC)[C@@H]1C

25
C5H12N2O4S2
H 0.422 3.521 -1.511
H -1.063 -2.692 0.989
H 1.529 -3.143 2.739
H -0.694 -2.658 -0.768
C -0.725 0.242 0.335
H 0.227 -0.214 -2.020
O 0.061 -1.146 2.963
C -0.879 -2.066 0.122
H -0.573 2.722 -2.735
O 0.724 -1.044 -1.954
N 1.262 -1.043 -0.639
S -2.180 -0.794 -0.099
S 1.040 -1.150 1.924
H -1.212 4.106 -1.845
H 2.550 -2.728 1.447
H -2.157 1.965 -0.966
C 0.202 -1.006 0.348
C -0.590 3.216 -1.766
N 1.628 -2.670 1.853
O -0.296 1.151 -0.628
O 2.089 -0.180 1.898
H 1.816 -0.197 -0.545
C -1.146 2.294 -0.712
H -1.177 2.779 0.268
H -0.856 0.733 1.301

Structure: CCO[C@H]1SC[C@]1(NO)S(N)(=O)=O